## Computed conformers (gas phase, atoms numbered as in the SMILES, hydrogens last, ±0.4 kJ/mol)

### COC(=O)c1cc(Cl)no1

conformer,shape,relative energy (kJ/mol)
1,C1-O2-C3-O4 0°; O2-C3-C5-C6 180°,0.0
2,C1-O2-C3-O4 0°; O2-C3-C5-C6 0°,1.9

### C/C=N/Cc1ccc(Cl)cc1

conformer,shape,relative energy (kJ/mol)
1,C2-N3-C4-C5 -123°; N3-C4-C5-C6 -46°,0.0
2,C2-N3-C4-C5 124°; N3-C4-C5-C6 34°,0.0

### CC(=O)/C=C/C=C\C=C\NC(C)=O

conformer,shape,relative energy (kJ/mol)
1,C1-C2-C4-C5 180°; C4-C5-C6-C7 179°; C6-C7-C8-C9 -180°; C8-C9-N10-C11 -179°; C9-N10-C11-C12 -178°,0.0
2,C1-C2-C4-C5 0°; C4-C5-C6-C7 -180°; C6-C7-C8-C9 180°; C8-C9-N10-C11 179°; C9-N10-C11-C12 -178°,1.4
3,C1-C2-C4-C5 -179°; C4-C5-C6-C7 -179°; C6-C7-C8-C9 179°; C8-C9-N10-C11 -1°; C9-N10-C11-C12 -178°,10.6
4,C1-C2-C4-C5 1°; C4-C5-C6-C7 -180°; C6-C7-C8-C9 180°; C8-C9-N10-C11 0°; C9-N10-C11-C12 0°,20.7

### C[C@H]1N[C@@H]1Oc1ccccc1

conformer,shape,relative energy (kJ/mol)
1,N3-C4-O5-C6 83°; C4-O5-C6-C7 169°,0.0
2,N3-C4-O5-C6 -158°; C4-O5-C6-C7 6°,3.3
3,N3-C4-O5-C6 82°; C4-O5-C6-C7 -8°,4.0
4,N3-C4-O5-C6 -155°; C4-O5-C6-C7 4°,6.7

### CO[C@H]1Cc2nc(/C=C(/C(C)=O)c3ccccc3)nnc21

conformer,shape,relative energy (kJ/mol)
1,C1-O2-C3-C4 -172°; N6-C7-C8-C9 -32°; C8-C9-C10-C11 1°; C8-C9-C13-C14 -58°,0.0
2,C1-O2-C3-C4 -172°; N6-C7-C8-C9 -30°; C8-C9-C10-C11 162°; C8-C9-C13-C14 -65°,0.3
3,C1-O2-C3-C4 -172°; N6-C7-C8-C9 12°; C8-C9-C10-C11 -172°; C8-C9-C13-C14 -101°,0.5
4,C1-O2-C3-C4 -172°; N6-C7-C8-C9 158°; C8-C9-C10-C11 169°; C8-C9-C13-C14 -76°,2.4
5,C1-O2-C3-C4 -172°; N6-C7-C8-C9 -147°; C8-C9-C10-C11 -164°; C8-C9-C13-C14 65°,2.6

### CCc1c(C(C)(C)SC)[nH]c(C(=O)O)c1Cl

conformer,shape,relative energy (kJ/mol)
1,C1-C2-C3-C4 -101°; C3-C4-C5-C6 55°; C4-C5-S8-C9 -50°; N10-C11-C12-O13 0°; C11-C12-O14-H32 -180°,0.0
2,C1-C2-C3-C4 -95°; C3-C4-C5-C6 -113°; C4-C5-S8-C9 -57°; N10-C11-C12-O13 0°; C11-C12-O14-H32 -180°,2.8
3,C1-C2-C3-C4 100°; C3-C4-C5-C6 -55°; C4-C5-S8-C9 53°; N10-C11-C12-O13 0°; C11-C12-O14-H32 0°,3.9
4,C1-C2-C3-C4 -97°; C3-C4-C5-C6 -78°; C4-C5-S8-C9 -70°; N10-C11-C12-O13 180°; C11-C12-O14-H32 -180°,5.1
5,C1-C2-C3-C4 -101°; C3-C4-C5-C6 -56°; C4-C5-S8-C9 75°; N10-C11-C12-O13 0°; C11-C12-O14-H32 -180°,5.3